Conformers, computed (gas phase, atoms numbered as in the SMILES, hydrogens last, machine-learned potential, ±0.004 eV)

O=S(=O)(Nc1ccccc1)[C@@H]1C[C@H]1SCc1nscc1CCO

conformer	shape	energy above the lowest (eV)
1	O1-S2-N4-C5 178°; S2-N4-C5-C6 15°; O1-S2-C11-C12 31°; C12-C13-S14-C15 134°; C13-S14-C15-C16 74°; hydrogen bond N4-H···N17 2.23 Å	0.000
2	O1-S2-N4-C5 -169°; S2-N4-C5-C6 118°; O1-S2-C11-C12 36°; C12-C13-S14-C15 145°; C13-S14-C15-C16 89°; hydrogen bond O23-H···O3 1.98 Å	0.126
3	O1-S2-N4-C5 -173°; S2-N4-C5-C6 -46°; O1-S2-C11-C12 -92°; C12-C13-S14-C15 144°; C13-S14-C15-C16 164°	0.159
4	O1-S2-N4-C5 -70°; S2-N4-C5-C6 58°; O1-S2-C11-C12 18°; C12-C13-S14-C15 142°; C13-S14-C15-C16 -81°; hydrogen bond N4-H···N17 1.99 Å	0.163
5	O1-S2-N4-C5 171°; S2-N4-C5-C6 -120°; O1-S2-C11-C12 164°; C12-C13-S14-C15 -74°; C13-S14-C15-C16 -55°	0.265

O=C1NC(=O)[C@@H](C2CCC2)[C@@H]1c1ccncc1

conformer	shape	energy above the lowest (eV)
1	C4-C6-C7-C8 -175°; C6-C11-C12-C13 109°	0.000
2	C4-C6-C7-C8 64°; C6-C11-C12-C13 122°	0.010
3	C4-C6-C7-C8 64°; C6-C11-C12-C13 119°	0.011
4	C4-C6-C7-C8 -59°; C6-C11-C12-C13 -79°	0.012
5	C4-C6-C7-C8 61°; C6-C11-C12-C13 6°	0.025

O=C1NC(=O)[C@@H](C2CCC2)[C@H]1c1ccncc1

conformer	shape	energy above the lowest (eV)
1	C4-C6-C7-C8 -166°; C6-C11-C12-C13 92°	0.000
2	C4-C6-C7-C8 44°; C6-C11-C12-C13 85°	0.043
3	C4-C6-C7-C8 -64°; C6-C11-C12-C13 -88°	0.052
4	C4-C6-C7-C8 178°; C6-C11-C12-C13 105°	0.130
5	C4-C6-C7-C8 -178°; C6-C11-C12-C13 74°	0.170

C1CCC(N[C@@]23NCS[C@H]2CCS3)C1

conformer	shape	energy above the lowest (eV)
1	C3-C4-N5-C6 156°; C4-N5-C6-N7 58°	0.000
2	C3-C4-N5-C6 -175°; C4-N5-C6-N7 43°	0.009
3	C3-C4-N5-C6 97°; C4-N5-C6-N7 58°	0.026
4	C3-C4-N5-C6 148°; C4-N5-C6-N7 66°	0.040
5	C3-C4-N5-C6 -176°; C4-N5-C6-N7 53°	0.089